## Heats of reaction (computed, gas phase, 298.15 K, machine-learned potential, ±1.1 kcal/mol)

| reaction | heat of reaction (kcal/mol) |
| --- | --- |
| CC[Si](C)(C)C1CC1OC(F)(F)F + hydrogen ([H][H]) = CC[Si](C)(C)C(C)COC(F)(F)F | -34.7 |
| CC[Si](C)(C)C1CS1 + hydrogen peroxide (OO) = CC[Si](C)(C)C1CS1=O + water (O) | -52.1 |
| CC[Si](C)(C)CC(=O)c1cc(C)cc(SC)c1 + chlorine (ClCl) = CC[Si](C)(C)C(Cl)C(=O)c1cc(C)cc(SC)c1 + hydrogen chloride (Cl) | -23.7 |
| CC[Si](C)(C)c1cc[nH]n1 + chlorine (ClCl) = CC[Si](C)(C)c1cc(Cl)[nH]n1 + hydrogen chloride (Cl) | -26.5 |
| CC[Si](C)(C)c1ccccc1N=Cc1ccc2ccccc2c1 + chlorine (ClCl) = CC[Si](C)(C)c1cc(Cl)ccc1N=Cc1ccc2ccccc2c1 + hydrogen chloride (Cl) | -29.7 |
| CC[Si](C)(C)c1ncn([Si](C)(C)C)c1C(C)(C)C + methane (C) = isobutane (CC(C)C) + CC[Si](C)(C)c1ncn([Si](C)(C)C)c1C | -5.7 |
| CC[Si](C)(CC(=O)C1CCCCC1)c1ccccc1Cl + chlorine (ClCl) = CC[Si](C)(c1ccccc1Cl)C(Cl)C(=O)C1CCCCC1 + hydrogen chloride (Cl) | -24.1 |
| CC[Si](C)(COC(F)(F)F)c1cc(NC)c(Cl)cc1S + chlorine (ClCl) = CC[Si](C)(COC(F)(F)F)c1c(S)cc(Cl)c(NC)c1Cl + hydrogen chloride (Cl) | -19.3 |
| CCc1[nH]c(NN)c(Oc2cc3ccc(F)cc3nn2)c1F + chlorine (ClCl) = CCc1[nH]c(NN)c(Oc2cc3c(Cl)cc(F)cc3nn2)c1F + hydrogen chloride (Cl) | -27.6 |
| CCc1c(C#N)cnc2nc(CSc3ccc(C)[nH]3)oc12 + chlorine (ClCl) = Cc1ccc(SCc2nc3ncc(C#N)c(CCCl)c3o2)[nH]1 + hydrogen chloride (Cl) | -26.8 |
| CCc1c(C(=O)Nc2c[nH]c(C(C)=O)n2)cccc1C(C)(C)C + hydroxylamine (NO) = CCc1c(C(=O)Nc2c[nH]c(C(C)=NO)n2)cccc1C(C)(C)C + water (O) | -10.8 |
| CCc1c(C(F)(F)F)cc2n[nH]nc2c1CCc1ccccc1 + chlorine (ClCl) = CCc1c(C(F)(F)F)cc2n[nH]nc2c1C(Cl)Cc1ccccc1 + hydrogen chloride (Cl) | -27.8 |